## Computed bond dissociation enthalpy by substituent (gas phase, 298.15 K, from a machine-learned potential, ±0.5 kcal/mol)

substituent	molecule	product	bond dissociation enthalpy (kcal/mol)
vinyl	C=CCOC(=O)C(O)C(=O)O	[CH2]C=C + [O]C(=O)C(O)C(=O)O	77.5
chloro	O=C(O)C(O)C(=O)OCCl	[O]C(=O)C(O)C(=O)O + [CH2]Cl	87.9
methyl	CCOC(=O)C(O)C(=O)O	[CH2]C + [O]C(=O)C(O)C(=O)O	93.1
methoxycarbonyl	COC(=O)COC(=O)C(O)C(=O)O	[CH2]C(=O)OC + [O]C(=O)C(O)C(=O)O	85.9
acetyl	CC(=O)COC(=O)C(O)C(=O)O	[CH2]C(C)=O + [O]C(=O)C(O)C(=O)O	84.9
amino	NCOC(=O)C(O)C(=O)O	[CH2]N + [O]C(=O)C(O)C(=O)O	91.2
hydroxymethyl	O=C(O)C(O)C(=O)OCCO	[O]C(=O)C(O)C(=O)O + [CH2]CO	93.7
ethynyl	C#CCOC(=O)C(O)C(=O)O	C#C[CH2] + [O]C(=O)C(O)C(=O)O	77.0
benzyl	O=C(O)C(O)C(=O)OCCc1ccccc1	[O]C(=O)C(O)C(=O)O + [CH2]Cc1ccccc1	94.5
fluoro	O=C(O)C(O)C(=O)OCF	[O]C(=O)C(O)C(=O)O + [CH2]F	95.6
carbamoyl	NC(=O)COC(=O)C(O)C(=O)O	[CH2]C(N)=O + [O]C(=O)C(O)C(=O)O	90.9
hydroxy	O=C(O)C(O)C(=O)OCO	[O]C(=O)C(O)C(=O)O + [CH2]O	94.7